# Conformers, calculated (gas phase, atoms numbered as in the SMILES, hydrogens last, from a machine-learned potential, ±0.4 kJ/mol)

## CC(C)c1ncccc1[S@](C)=O

conformer: shape | relative energy (kJ/mol)
1: C1-C2-C4-N5 61°; C8-C9-S10-C11 103° | 0.0
2: C1-C2-C4-N5 58°; C8-C9-S10-C11 -109° | 11.4
3: C1-C2-C4-N5 -123°; C8-C9-S10-C11 84° | 13.8
4: C1-C2-C4-N5 -76°; C8-C9-S10-C11 101° | 19.9

## OCC/C(=N/O)n1nnnc1OC(F)(F)F

1: H17-O1-C2-C3 70°; O1-C2-C3-C4 -66°; C2-C3-C4-N5 4°; C4-N5-O6-H22 178°; C3-C4-N7-N8 53°; hydrogen bond O1-H···N5 2.27 Å | 0.0
2: H17-O1-C2-C3 -178°; O1-C2-C3-C4 52°; C2-C3-C4-N5 -132°; C4-N5-O6-H22 -179°; C3-C4-N7-N8 50° | 0.3
3: H17-O1-C2-C3 68°; O1-C2-C3-C4 57°; C2-C3-C4-N5 109°; C4-N5-O6-H22 -179°; C3-C4-N7-N8 -49° | 1.8
4: H17-O1-C2-C3 -179°; O1-C2-C3-C4 -57°; C2-C3-C4-N5 -99°; C4-N5-O6-H22 179°; C3-C4-N7-N8 56° | 2.1

## OCC/C(=N\O)n1nnnc1OC(F)(F)F

1: H17-O1-C2-C3 -178°; O1-C2-C3-C4 58°; C2-C3-C4-N5 85°; C4-N5-O6-H22 178°; C3-C4-N7-N8 -47° | 0.0
2: H17-O1-C2-C3 -57°; O1-C2-C3-C4 -54°; C2-C3-C4-N5 -88°; C4-N5-O6-H22 -179°; C3-C4-N7-N8 5° | 0.3
3: H17-O1-C2-C3 62°; O1-C2-C3-C4 50°; C2-C3-C4-N5 -116°; C4-N5-O6-H22 -180°; C3-C4-N7-N8 36° | 0.7
4: H17-O1-C2-C3 76°; O1-C2-C3-C4 179°; C2-C3-C4-N5 -84°; C4-N5-O6-H22 -179°; C3-C4-N7-N8 -25° | 4.5
5: H17-O1-C2-C3 -176°; O1-C2-C3-C4 -177°; C2-C3-C4-N5 84°; C4-N5-O6-H22 178°; C3-C4-N7-N8 30° | 5.0

## CC(=O)CC/N=C\c1ccco1

1: C1-C2-C4-C5 -180°; C2-C4-C5-N6 -180°; C4-C5-N6-C7 -180°; N6-C7-C8-C9 0° | 0.0
2: C1-C2-C4-C5 -112°; C2-C4-C5-N6 64°; C4-C5-N6-C7 179°; N6-C7-C8-C9 3° | 2.2
3: C1-C2-C4-C5 154°; C2-C4-C5-N6 166°; C4-C5-N6-C7 -84°; N6-C7-C8-C9 4° | 4.6
4: C1-C2-C4-C5 102°; C2-C4-C5-N6 174°; C4-C5-N6-C7 -88°; N6-C7-C8-C9 12° | 4.8
5: C1-C2-C4-C5 -180°; C2-C4-C5-N6 -180°; C4-C5-N6-C7 -180°; N6-C7-C8-C9 -180° | 6.1